**Calculated effects of one substituent (gas phase, 298.15 K, from a machine-learned potential, ±2 kJ/mol)**

**Bond dissociation enthalpy**

| substituent | molecule | product | bond dissociation enthalpy (kJ/mol) |
| --- | --- | --- | --- |
| cyclopropyl | OC(Cc1ccccc1)CC1CC1 | O[C](Cc1ccccc1)CC1CC1 + [H] | 395 |
| carboxy | O=C(O)CC(O)Cc1ccccc1 | O=C(O)C[C](O)Cc1ccccc1 + [H] | 394 |
| aminomethyl | NCCC(O)Cc1ccccc1 | NCC[C](O)Cc1ccccc1 + [H] | 386 |
| ethynyl | C#CCC(O)Cc1ccccc1 | C#CC[C](O)Cc1ccccc1 + [H] | 397 |
| methoxycarbonyl | COC(=O)CC(O)Cc1ccccc1 | COC(=O)C[C](O)Cc1ccccc1 + [H] | 393 |
| hydroxymethyl | OCCC(O)Cc1ccccc1 | OCC[C](O)Cc1ccccc1 + [H] | 389 |
| dimethylamino | CN(C)CC(O)Cc1ccccc1 | CN(C)C[C](O)Cc1ccccc1 + [H] | 387 |
| methylsulfonyl | CS(=O)(=O)CC(O)Cc1ccccc1 | CS(=O)(=O)C[C](O)Cc1ccccc1 + [H] | 383 |
| tert-butyl | CC(C)(C)CC(O)Cc1ccccc1 | CC(C)(C)C[C](O)Cc1ccccc1 + [H] | 389 |
| phenyl | OC(Cc1ccccc1)Cc1ccccc1 | O[C](Cc1ccccc1)Cc1ccccc1 + [H] | 396 |
| trifluoromethyl | OC(Cc1ccccc1)CC(F)(F)F | O[C](Cc1ccccc1)CC(F)(F)F + [H] | 394 |
| mercapto | OC(CS)Cc1ccccc1 | O[C](CS)Cc1ccccc1 + [H] | 392 |
| acetyl | CC(=O)CC(O)Cc1ccccc1 | CC(=O)C[C](O)Cc1ccccc1 + [H] | 391 |
| chloro | OC(CCl)Cc1ccccc1 | O[C](CCl)Cc1ccccc1 + [H] | 387 |
| cyano | N#CCC(O)Cc1ccccc1 | N#CC[C](O)Cc1ccccc1 + [H] | 398 |
| vinyl | C=CCC(O)Cc1ccccc1 | C=CC[C](O)Cc1ccccc1 + [H] | 394 |
| methoxy | COCC(O)Cc1ccccc1 | COC[C](O)Cc1ccccc1 + [H] | 394 |
| amino | NCC(O)Cc1ccccc1 | NC[C](O)Cc1ccccc1 + [H] | 389 |
| nitro | O=[N+]([O-])CC(O)Cc1ccccc1 | O=[N+]([O-])C[C](O)Cc1ccccc1 + [H] | 391 |
| H | CC(O)Cc1ccccc1 | C[C](O)Cc1ccccc1 + [H] | 395 |
| acetoxy | CC(=O)OCC(O)Cc1ccccc1 | CC(=O)OC[C](O)Cc1ccccc1 + [H] | 380 |
| hydroxy | OCC(O)Cc1ccccc1 | OC[C](O)Cc1ccccc1 + [H] | 396 |
| methylthio | CSCC(O)Cc1ccccc1 | CSC[C](O)Cc1ccccc1 + [H] | 388 |
| acetamido | CC(=O)NCC(O)Cc1ccccc1 | CC(=O)NC[C](O)Cc1ccccc1 + [H] | 384 |
| carbamoyl | NC(=O)CC(O)Cc1ccccc1 | NC(=O)C[C](O)Cc1ccccc1 + [H] | 389 |
| bromo | OC(CBr)Cc1ccccc1 | O[C](CBr)Cc1ccccc1 + [H] | 375 |
| isopropyl | CC(C)CC(O)Cc1ccccc1 | CC(C)C[C](O)Cc1ccccc1 + [H] | 393 |
| formyl | O=CCC(O)Cc1ccccc1 | O=CC[C](O)Cc1ccccc1 + [H] | 393 |
| benzyl | OC(CCc1ccccc1)Cc1ccccc1 | O[C](CCc1ccccc1)Cc1ccccc1 + [H] | 394 |
| ethyl | CCCC(O)Cc1ccccc1 | CCC[C](O)Cc1ccccc1 + [H] | 393 |
| methyl | CCC(O)Cc1ccccc1 | CC[C](O)Cc1ccccc1 + [H] | 396 |
| fluoro | OC(CF)Cc1ccccc1 | O[C](CF)Cc1ccccc1 + [H] | 396 |

**Proton affinity**

| substituent | molecule | product | proton affinity (kJ/mol) |
| --- | --- | --- | --- |
| H | C=CCc1cc[nH]n1 | C=CCc1cc[nH][nH+]1 | 923 |
| 4-nitrophenyl | C=CCc1cc(-c2ccc([N+](=O)[O-])cc2)[nH]n1 | C=CCc1cc(-c2ccc([N+](=O)[O-])cc2)[nH][nH+]1 | 915 |
| cyanomethyl | C=CCc1cc(CC#N)[nH]n1 | C=CCc1cc(CC#N)[nH][nH+]1 | 914 |
| hydroxy | C=CCc1cc(O)[nH]n1 | C=CCc1cc(O)[nH][nH+]1 | 936 |
| benzyl | C=CCc1cc(Cc2ccccc2)[nH]n1 | C=CCc1cc(Cc2ccccc2)[nH][nH+]1 | 958 |
| 2-thienyl | C=CCc1cc(-c2cccs2)[nH]n1 | C=CCc1cc(-c2cccs2)[nH][nH+]1 | 942 |